Geometry, calculated (gas phase, Å, at the energy minimum)

22
C8H13N
H 3.66 0.36 1.39
H -0.88 -2.72 0.80
H -1.56 1.51 0.07
H -2.83 -1.52 1.85
H -1.69 -0.27 2.51
H 0.25 -1.46 1.46
H -2.11 -0.96 -0.46
N 0.43 2.17 -1.39
C -0.81 0.72 0.10
H -0.14 0.94 0.93
H 0.70 -1.25 -1.17
C -0.74 -1.69 1.10
C -0.02 0.80 -1.20
C 2.12 -0.03 -0.23
H 1.59 -0.18 -2.25
H -0.70 0.57 -2.03
C -1.90 -0.98 1.73
C 1.12 -0.24 -1.27
C 2.93 0.19 0.64
H 0.92 2.27 -2.27
H 1.11 2.40 -0.66
C -1.46 -0.62 0.34
SMILES: C#CC[C@H](N)CC1CC1